# Calculated conformers of NCBC1CCC1 (isolated molecules, atoms numbered as in the SMILES, hydrogens last, from a machine-learned potential, ±0.4 kJ/mol)

conformer: shape | energy above the lowest (kJ/mol)
1: H8-N1-C2-B3 174°; N1-C2-B3-C4 4°; C2-B3-C4-C5 -177° | 0.00
2: H8-N1-C2-B3 -45°; N1-C2-B3-C4 -161°; C2-B3-C4-C5 108° | 1.54
3: H8-N1-C2-B3 46°; N1-C2-B3-C4 -179°; C2-B3-C4-C5 -155° | 2.58
4: H8-N1-C2-B3 -44°; N1-C2-B3-C4 -175°; C2-B3-C4-C5 3° | 2.93
5: H8-N1-C2-B3 62°; N1-C2-B3-C4 5°; C2-B3-C4-C5 86° | 7.10